**Tautomers (calculated, isolated molecules, 298.15 K, ±0.014 to 0.03 eV)**

tautomer A: tautomer B; ΔH (A to B) (eV); ΔG (A to B) (eV)
[N-]=[N+]=CC(O)C=O: [N-]=[N+]=CC(=O)CO; -0.520; -0.500
[N-]=[N+]=CC(O)=CO: [N-]=[N+]=CC(=O)CO; -0.668; -0.647
[N-]=[N+]=CC(O)=COc1ccccc1: [N-]=[N+]=CC(=O)COc1ccccc1; -0.587; -0.554
[N-]=[N+]=CC(O)=C[N+](=O)[O-]: [N-]=[N+]=CC(=O)C[N+](=O)[O-]; -0.127; -0.179
[N-]=[N+]=CC(O)=C=[N+]([O-])O: [N-]=[N+]=CC(=O)C[N+](=O)[O-]; -2.145; -2.165
[N-]=[N+]=CC(=O)C=[N+]([O-])O: [N-]=[N+]=CC(=O)C[N+](=O)[O-]; -0.241; -0.295
[N-]=[N+]=CC(O)=C[SiH3]: [N-]=[N+]=CC(=O)C[SiH3]; -0.542; -0.544
[N-]=[N+]=CC(O)=Cc1ccc(C(F)(F)F)cc1: [N-]=[N+]=CC(=O)Cc1ccc(C(F)(F)F)cc1; -0.525; -0.531